# Bond strengths of O=C(CCCO)c1cccnn1, computed (isolated molecules, 298.15 K, machine-learned potential, ±2 kJ/mol)

bond,radicals formed,bond dissociation enthalpy (kJ/mol)
C-H,O=C(CCCO)c1[c]ccnn1 + [H],478
C-H,O=C(CCCO)c1c[c]cnn1 + [H],469
C-H,O=C(CCCO)c1cc[c]nn1 + [H],459
O-H,[O]CCCC(=O)c1cccnn1 + [H],445
C-H,O=C(C[CH]CO)c1cccnn1 + [H],412
C-C,O=[C]CCCO + [c]1cccnn1,405
C-H,O=C(CC[CH]O)c1cccnn1 + [H],405
C-O,[CH2]CCC(=O)c1cccnn1 + [OH],403
C-H,O=C([CH]CCO)c1cccnn1 + [H],383
C-C,O=[C]c1cccnn1 + [CH2]CCO,383
C-C,[CH2]CC(=O)c1cccnn1 + [CH2]O,371
C-C,[CH2]C(=O)c1cccnn1 + [CH2]CO,358